# Conformers, calculated (isolated molecules, atoms numbered as in the SMILES, hydrogens last, ±0.004 eV)

## CC#C/C=C\C=C/c1ccco1

conformer: shape, relative energy (eV)
1: C4-C5-C6-C7 180°; C6-C7-C8-C9 180°, 0.000
2: C4-C5-C6-C7 180°; C6-C7-C8-C9 -179°, 0.000
3: C4-C5-C6-C7 172°; C6-C7-C8-C9 -23°, 0.046
4: C4-C5-C6-C7 173°; C6-C7-C8-C9 -25°, 0.046
5: C4-C5-C6-C7 -49°; C6-C7-C8-C9 -10°, 0.220

## c1cnc(C[C@H]2CNC[C@H]3CC[C@H]32)cn1

1: N3-C4-C5-C6 -70°; C4-C5-C6-C7 172°, 0.000
2: N3-C4-C5-C6 68°; C4-C5-C6-C7 62°, 0.016
3: N3-C4-C5-C6 76°; C4-C5-C6-C7 -65°; C5 on C6 equatorial; C11 on C10 axial; C12 on C13 axial, 0.075
4: N3-C4-C5-C6 -66°; C4-C5-C6-C7 171°, 0.130
5: N3-C4-C5-C6 99°; C4-C5-C6-C7 170°, 0.161

## CSCOC(=O)CC(N)=O

1: C1-S2-C3-O4 -71°; S2-C3-O4-C5 -83°; C3-O4-C5-O6 -3°; O4-C5-C7-C8 -134°; C5-C7-C8-N9 -38°; hydrogen bond N9-H···O6 2.04 Å, 0.000
2: C1-S2-C3-O4 -71°; S2-C3-O4-C5 -83°; C3-O4-C5-O6 -4°; O4-C5-C7-C8 179°; C5-C7-C8-N9 1°; hydrogen bond N9-H···O6 1.96 Å, 0.010
3: C1-S2-C3-O4 -95°; S2-C3-O4-C5 86°; C3-O4-C5-O6 2°; O4-C5-C7-C8 -150°; C5-C7-C8-N9 -32°; hydrogen bond N9-H···O6 2.00 Å, 0.022
4: C1-S2-C3-O4 82°; S2-C3-O4-C5 -97°; C3-O4-C5-O6 1°; O4-C5-C7-C8 -139°; C5-C7-C8-N9 -35°; hydrogen bond N9-H···O6 2.03 Å, 0.024
5: C1-S2-C3-O4 70°; S2-C3-O4-C5 177°; C3-O4-C5-O6 0°; O4-C5-C7-C8 -146°; C5-C7-C8-N9 -32°; hydrogen bond N9-H···O6 2.01 Å, 0.039

## CO/C(C[N+](=O)[O-])=N\Cc1ccco1

1: C1-O2-C3-C4 10°; O2-C3-C4-N5 -69°; C3-C4-N5-O6 159°; C3-N8-C9-C10 -180°; N8-C9-C10-C11 -3°, 0.000
2: C1-O2-C3-C4 1°; O2-C3-C4-N5 -75°; C3-C4-N5-O6 -5°; C3-N8-C9-C10 180°; N8-C9-C10-C11 -2°, 0.002
3: C1-O2-C3-C4 1°; O2-C3-C4-N5 -71°; C3-C4-N5-O6 -19°; C3-N8-C9-C10 85°; N8-C9-C10-C11 -9°, 0.007
4: C1-O2-C3-C4 2°; O2-C3-C4-N5 -74°; C3-C4-N5-O6 -9°; C3-N8-C9-C10 -84°; N8-C9-C10-C11 101°, 0.025

## C=C(CO/C=C/C(=O)OC)C(=O)OC

1: C1-C2-C3-O4 1°; C2-C3-O4-C5 180°; C3-O4-C5-C6 0°; C5-C6-C7-O8 1°; C6-C7-O9-C10 180°, 0.000
2: C1-C2-C3-O4 0°; C2-C3-O4-C5 -180°; C3-O4-C5-C6 0°; C5-C6-C7-O8 180°; C6-C7-O9-C10 -180°, 0.010
3: C1-C2-C3-O4 0°; C2-C3-O4-C5 -180°; C3-O4-C5-C6 0°; C5-C6-C7-O8 -180°; C6-C7-O9-C10 180°, 0.026
4: C1-C2-C3-O4 -5°; C2-C3-O4-C5 -82°; C3-O4-C5-C6 4°; C5-C6-C7-O8 179°; C6-C7-O9-C10 180°, 0.038
5: C1-C2-C3-O4 2°; C2-C3-O4-C5 82°; C3-O4-C5-C6 -176°; C5-C6-C7-O8 -1°; C6-C7-O9-C10 -180°, 0.042

## C=C(CO/C=C\C(=O)OC)C(=O)OC

1: C1-C2-C3-O4 0°; C2-C3-O4-C5 -178°; C3-O4-C5-C6 -179°; C5-C6-C7-O8 -1°; C6-C7-O9-C10 -180°, 0.000
2: C1-C2-C3-O4 0°; C2-C3-O4-C5 -179°; C3-O4-C5-C6 -180°; C5-C6-C7-O8 -1°; C6-C7-O9-C10 -179°, 0.032
3: C1-C2-C3-O4 0°; C2-C3-O4-C5 178°; C3-O4-C5-C6 -180°; C5-C6-C7-O8 -180°; C6-C7-O9-C10 -180°, 0.041
4: C1-C2-C3-O4 0°; C2-C3-O4-C5 -178°; C3-O4-C5-C6 -179°; C5-C6-C7-O8 180°; C6-C7-O9-C10 180°, 0.068
5: C1-C2-C3-O4 -17°; C2-C3-O4-C5 -68°; C3-O4-C5-C6 1°; C5-C6-C7-O8 -40°; C6-C7-O9-C10 -179°, 0.076